One bond to hydrogen stretched or pressed, calculated positions (Å) and forces (eV/Å, ±0.009). Atoms in the order of the SMILES, hydrogens last

molecule                      bond     relaxed length (Å)  length (Å)  force on H, away from its neighbour (eV/Å)  energy above the relaxed shape (eV)
COC(=O)C(O)(O)Cc1ccc(C#N)cc1  C16–H27  1.080               1.188       -2.810                                      0.168

# COC(=O)C(O)(O)Cc1ccc(C#N)cc1

27
positions, forces
C -0.398 2.080 -2.543 -0.003 0.044 0.011
O -1.095 1.544 -1.407 -0.012 -0.032 0.010
C -1.328 0.242 -1.467 0.020 0.009 -0.046
O -1.009 -0.478 -2.385 -0.011 0.024 0.040
C -2.097 -0.282 -0.243 -0.001 0.021 0.020
O -2.132 -1.668 -0.334 -0.009 -0.022 -0.026
O -3.399 0.252 -0.268 0.002 0.003 0.004
C -1.470 0.159 1.075 -0.012 0.023 -0.021
C -0.006 -0.166 1.165 -0.046 -0.086 0.014
C 0.954 0.830 0.979 -0.010 -0.024 0.010
C 2.309 0.536 1.036 0.007 -0.007 0.001
C 2.719 -0.775 1.281 -0.022 0.000 -0.008
C 4.117 -1.087 1.339 0.003 -0.002 0.004
N 5.248 -1.337 1.385 -0.008 0.000 -0.001
C 1.770 -1.782 1.472 -0.044 -0.077 0.016
C 0.420 -1.474 1.414 -1.780 -1.850 0.354
H 0.579 1.614 -2.631 0.021 -0.015 0.000
H -0.305 3.142 -2.349 0.000 -0.018 -0.001
H -0.969 1.901 -3.449 -0.013 -0.006 -0.016
H -1.770 -1.896 -1.202 -0.002 -0.002 0.007
H -3.927 -0.337 -0.816 -0.002 -0.003 -0.003
H -2.033 -0.355 1.854 -0.004 -0.008 0.012
H -1.635 1.228 1.184 0.001 0.000 -0.004
H 0.634 1.846 0.791 -0.001 -0.010 0.000
H 3.048 1.310 0.896 0.006 0.014 -0.002
H 2.096 -2.793 1.666 0.007 0.003 -0.001
H -0.390 -2.329 1.571 1.912 2.025 -0.372